Computed electron affinities of radicals (gas phase, 298.15 K, ±1.9 kJ/mol)

| radical | anion | electron affinity (kJ/mol) |
| --- | --- | --- |
| CC(C)(F)CC[NH] | CC(C)(F)CC[NH-] | 102.1 |
| CC(C)(Cl)C[NH] | CC(C)(Cl)C[NH-] | 115.4 |
| CC(C)(F)[CH]C(N)=O | CC(C)(F)[CH-]C(N)=O | 174.0 |
| CC(C)(F)[CH]C(=O)O | CC(C)(F)[CH-]C(=O)O | 198.1 |
| CC(C)(F)CC[O] | CC(C)(F)CC[O-] | 209.4 |
| CC(C)(Cl)C[S] | CC(C)(Cl)C[S-] | 232.7 |
| [CH2]S(=O)(=O)CC(C)(C)Cl | [CH2-]S(=O)(=O)CC(C)(C)Cl | 247.9 |
| CC(C)(F)CC([NH])=O | CC(C)(F)CC([NH-])=O | 297.5 |
| CC(C)(F)CC([O])=O | CC(C)(F)CC(=O)[O-] | 354.9 |